Reaction energies (computed, isolated molecules, 298.15 K, machine-learned potential, ±4 kJ/mol):

reaction	type	heat of reaction (kJ/mol)	ΔG (kJ/mol)
C=Cc1cccc(C(=O)OCC(=O)OC)c1 + methane (C) ⇌ C=Cc1cccc(C(=O)OCC)c1 + methyl formate (COC=O)	exchange of groups with methane	24	12